Computed vibrations (gas phase, harmonic)

**C[C@]1(OC2(CC(=O)[C@]3(S)SC[C@@H]3C=O)CCC2)C[C@@]1(Cl)CN, C15H22ClNO3S2**

Frequencies (harmonic, cm-1): 7, 40, 51, 58, 66, 70, 80, 105, 110, 118, 136, 151, 170, 188, 194, 207, 226, 237, 257, 273, 282, 298, 320, 330, 334, 350, 364, 376, 402, 406, 417, 438, 481, 506, 532, 543, 598, 619, 670, 695, 714, 731, 742, 794, 802, 808, 826, 841, 862, 871, 886, 904, 920, 933, 938, 939, 945, 964, 973, 995, 1013, 1023, 1036, 1048, 1052, 1066, 1083, 1098, 1118, 1134, 1135, 1143, 1179, 1194, 1202, 1206, 1215, 1230, 1244, 1248, 1251, 1275, 1290, 1300, 1313, 1335, 1369, 1389, 1399, 1410, 1426, 1427, 1429, 1472, 1474, 1481, 1486, 1488, 1499, 1511, 1520, 1663, 1755, 1757, 2670, 2994, 3024, 3047, 3066, 3072, 3072, 3074, 3079, 3086, 3098, 3119, 3121, 3128, 3133, 3144, 3146, 3152, 3170, 3231, 3486, 3575
Zero-point energy: 221.8 kcal/mol
Entropy at 298.15 K (vibrations below 60 cm^-1 counted as 60): 680.4 J/(mol K)
Rotational constants (GHz): 0.362, 0.153, 0.126

**C[C@]1(O[C@@H]2C[C@H](OC(F)(F)F)CCO2)CNCOC1, C11H18F3NO4**

Frequencies (harmonic, cm-1): 25, 29, 46, 55, 77, 99, 140, 168, 186, 209, 221, 241, 264, 303, 307, 332, 346, 407, 417, 432, 460, 463, 475, 482, 525, 581, 604, 631, 640, 674, 689, 692, 752, 822, 823, 849, 896, 912, 932, 943, 955, 970, 981, 999, 1021, 1032, 1055, 1082, 1094, 1106, 1117, 1133, 1154, 1169, 1177, 1188, 1192, 1213, 1228, 1249, 1259, 1290, 1299, 1310, 1311, 1327, 1340, 1351, 1357, 1367, 1381, 1394, 1403, 1409, 1410, 1416, 1420, 1435, 1492, 1496, 1497, 1499, 1503, 1505, 1507, 1518, 1527, 2998, 3007, 3025, 3044, 3047, 3062, 3068, 3076, 3088, 3098, 3109, 3115, 3125, 3132, 3139, 3141, 3142, 3540
Zero-point energy: 191.9 kcal/mol
Entropy at 298.15 K (vibrations below 60 cm^-1 counted as 60): 562.4 J/(mol K)
Rotational constants (GHz): 0.949, 0.147, 0.139

**C[C@]1(O[C@@H]2C[C@@H](OC(F)(F)F)CCO2)CNCOC1, C11H18F3NO4**

Frequencies (harmonic, cm-1): 17, 24, 31, 41, 78, 87, 119, 174, 202, 218, 240, 252, 281, 299, 313, 323, 342, 392, 420, 431, 453, 467, 471, 486, 517, 576, 601, 606, 634, 657, 683, 730, 763, 818, 828, 878, 891, 904, 926, 944, 953, 960, 978, 996, 1007, 1030, 1054, 1087, 1093, 1096, 1113, 1133, 1156, 1164, 1186, 1190, 1200, 1224, 1226, 1250, 1264, 1280, 1295, 1299, 1323, 1333, 1347, 1350, 1361, 1362, 1376, 1390, 1396, 1411, 1413, 1416, 1421, 1435, 1486, 1490, 1494, 1498, 1500, 1503, 1512, 1520, 1528, 2995, 3007, 3012, 3016, 3040, 3042, 3064, 3069, 3098, 3101, 3118, 3120, 3130, 3131, 3137, 3140, 3146, 3534
Zero-point energy: 191.7 kcal/mol
Entropy at 298.15 K (vibrations below 60 cm^-1 counted as 60): 562.7 J/(mol K)
Rotational constants (GHz): 0.703, 0.177, 0.162